Calculated conformers (gas phase, atoms numbered as in the SMILES, hydrogens last, ±0.4 kJ/mol)

**CP(C)[C@H]1[C@@H](N)NCN1CC(F)(F)C(C)(C)C**

conformer,shape,energy above the lowest (kJ/mol)
1,C1-P2-C4-C5 57°; C4-C5-N6-H26 -83°; C8-N9-C10-C11 72°; N9-C10-C11-F12 -70°; C10-C11-C14-C15 -75°,0.0
2,C1-P2-C4-C5 -81°; C4-C5-N6-H26 -57°; C8-N9-C10-C11 65°; N9-C10-C11-F12 180°; C10-C11-C14-C15 50°,2.7
3,C1-P2-C4-C5 -63°; C4-C5-N6-H26 165°; C8-N9-C10-C11 81°; N9-C10-C11-F12 -57°; C10-C11-C14-C15 -59°,6.6
4,C1-P2-C4-C5 61°; C4-C5-N6-H26 -180°; C8-N9-C10-C11 69°; N9-C10-C11-F12 -66°; C10-C11-C14-C15 -72°,6.7
5,C1-P2-C4-C5 47°; C4-C5-N6-H26 -180°; C8-N9-C10-C11 74°; N9-C10-C11-F12 -178°; C10-C11-C14-C15 -72°,7.2

**CC#C[C@H](CC(=O)O)OC(C)=O**

conformer,shape,energy above the lowest (kJ/mol)
1,C3-C4-C5-C6 173°; C4-C5-C6-O7 -19°; C5-C6-O8-H19 178°; C3-C4-O9-C10 -85°; C4-O9-C10-C11 -179°,0.0
2,C3-C4-C5-C6 179°; C4-C5-C6-O7 92°; C5-C6-O8-H19 174°; C3-C4-O9-C10 -146°; C4-O9-C10-C11 -175°,3.1
3,C3-C4-C5-C6 69°; C4-C5-C6-O7 18°; C5-C6-O8-H19 -177°; C3-C4-O9-C10 -158°; C4-O9-C10-C11 179°,3.2
4,C3-C4-C5-C6 60°; C4-C5-C6-O7 -129°; C5-C6-O8-H19 -180°; C3-C4-O9-C10 -79°; C4-O9-C10-C11 177°,5.3
5,C3-C4-C5-C6 -70°; C4-C5-C6-O7 -84°; C5-C6-O8-H19 -178°; C3-C4-O9-C10 -163°; C4-O9-C10-C11 -174°,6.4